Reaction thermochemistry, calculated (isolated molecules, 298.15 K, machine-learned potential, ±0.7 kcal/mol):

reaction: ΔH (kcal/mol)
CC(=O)C1CCCC(C(C)=O)O1 + CN → CN=C(C)C1CCCC(C(C)=O)O1 + O: -0.8
CC(=O)C1CCCC(C(C)=O)O1 + ClCl → CC(=O)C1CC(Cl)CC(C(C)=O)O1 + Cl: -30.9
O=CC1COC(Cl)C1 + CN → CN=CC1COC(Cl)C1 + O: -5.7
O=CC1COC(Cl)C1 + O → OC(O)C1COC(Cl)C1: -8.8